Computed forces (±9 meV/Å), one bond to hydrogen stretched or pressed. Atoms in the order of the SMILES, hydrogens last

| molecule | bond | relaxed length (Å) | length (Å) | force on H, away from its neighbour (meV/Å) | energy above the relaxed shape (meV) |
| --- | --- | --- | --- | --- | --- |
| CC[C@H]1CC[C@H](CCl)CC1 | C1–H11 | 1.089 | 1.198 | -2633 | 159 |
| C=CC(=O)CCC(=O)CC | C1–H11 | 1.080 | 1.404 | -4811 | 1053 |